Heats of reaction, calculated (gas phase, 298.15 K, ±1.5 to 3 kJ/mol)

reaction: type | heat of reaction (kJ/mol) | Gibbs energy of reaction (kJ/mol)
CC(C)c1nc(S)cs1 + chlorine, ClCl -> CC(CCl)c1nc(S)cs1 + hydrogen chloride, Cl: chlorination of a saturated carbon | -118.3 | -115.9
CC(C)c1nc(S)cs1 + nitric acid, O[N+](=O)[O-] -> CC(C)c1nc(S)c([N+](=O)[O-])s1 + water, O: nitration of the aromatic ring with nitric acid | -111.4 | -100.8
NC(Br)CO -> NC=CO + hydrogen bromide, Br: loss of hydrogen bromide | 68.6 | 23.9
NC(Br)CO + chlorine, ClCl -> NC(Br)C(O)Cl + hydrogen chloride, Cl: chlorination of a saturated carbon | -138.3 | -134.3
O=CNc1cnns1 + nitric acid, O[N+](=O)[O-] -> O=CNc1snnc1[N+](=O)[O-] + water, O: nitration of the aromatic ring with nitric acid | -118.3 | -110.8
O=CNc1cnns1 + hydrogen peroxide, OO -> O=C(O)Nc1cnns1 + water, O: oxidation of the C(=O)-H group with hydrogen peroxide | -348.1 | -343.2
CSCC(C)CO + hydrogen peroxide, OO -> CC(CO)CS(C)=O + water, O: oxidation of the sulfur atom with hydrogen peroxide | -229.7 | -219.7
CSCC(C)CO + methane, C -> CCCSC + ethanol, CCO: exchange of groups with methane | 24.2 | 10.9
SCBr + chlorine, ClCl -> SC(Cl)Br + hydrogen chloride, Cl: chlorination of a saturated carbon | -98.7 | -96.7
SCBr + hydrogen chloride, Cl -> SCCl + hydrogen bromide, Br: exchange of bromine for chlorine | 9.1 | 9.0
CN(C)C1COOO1 + chlorine, ClCl -> CN(C)C1OOOC1Cl + hydrogen chloride, Cl: chlorination of a saturated carbon | -124.3 | -123.8
CN(C)C1COOO1 + chlorine, ClCl -> CN(C)C1(Cl)COOO1 + hydrogen chloride, Cl: chlorination of a saturated carbon | -125.1 | -122.4